## Enthalpies of isomers, calculated (gas phase, 298.15 K)

### C10H15NOS (±1 kJ/mol)

isomer                relative enthalpy (kJ/mol)
COCCN(C)/C=C/c1cccs1  0.0
COCCN(C)/C=C\c1cccs1  18.3

### C11H16N5O5P (±1.3 kJ/mol)

isomer                                                  relative enthalpy (kJ/mol)
C[P@@](C[N+](=O)[O-])n1cc(/C=N\O)nc1OC(=O)[C@@H]1CCCN1  0.0
C[P@@](C[N+](=O)[O-])n1cc(/C=N\O)nc1OC(=O)[C@H]1CCCN1   1.6
C[P@@](C[N+](=O)[O-])n1cc(/C=N/O)nc1OC(=O)[C@@H]1CCCN1  1.8
C[P@@](C[N+](=O)[O-])n1cc(/C=N/O)nc1OC(=O)[C@H]1CCCN1   6.5

### C5H11P (±1.2 kJ/mol)

isomer                                      relative enthalpy (kJ/mol)
C=C(C)P(C)C                                 0.0
C=CCP(C)C                                   3.2
dimethylphosphinocyclopropane (CP(C)C1CC1)  27.7
CC(C)/C=C/P                                 34.1

### C14H13NO2 (±3 kJ/mol)

isomer                                 relative enthalpy (kJ/mol)
Cc1ccc(N(C(=O)O)c2ccccc2)cc1           0.0
O=C(O)CNc1cccc(-c2ccccc2)c1            13.0
O=C(O)C[C@@H](c1ccccc1)c1ccncc1        23.9
COC(=O)c1cncc(Cc2ccccc2)c1             60.1
COC(=O)c1ccncc1Cc1ccccc1               66.7
O=C(O[C@@H]1CCN1)c1ccc2ccccc2c1        95.8
O=Cc1cc(CO)nc(Cc2ccccc2)c1             100.9
C=CC[C@@H]1C(=O)OC[C@H]1c1ccc(C#N)cc1  117.6
N#Cc1ccc(/C(=C/CC(=O)O)C2CC2)cc1       160.8
N#Cc1ccc(C(=O)CCC(=O)C2CC2)cc1         164.7
Cc1c(C(=O)C/C=N\O)ccc2ccccc12          205.6
C=CO[C@@H](/C=C\C(C)=O)c1ccc(C#N)cc1   238.8

### C17H19NS (±3 kJ/mol)

isomer                                        relative enthalpy (kJ/mol)
c1ccc2nc(CC[C@@H]3CC[C@@H]4S[C@@H]4C3)ccc2c1  0.0
c1cc(S[C@@H]2C[C@H]3CCCC[C@H]32)c2ccncc2c1    44.1
c1cnc2ccc(SC[C@@]34CCC[C@@H]3CC4)cc2c1        45.8

### C10H17F3 (±1 kJ/mol)

isomer                            relative enthalpy (kJ/mol)
CC(C)[C@H]1CC[C@H](C(F)(F)F)CC1   0.0
CC(C)[C@H]1CC[C@@H](C(F)(F)F)CC1  5.9

### C10H14O2 (±0.9 kJ/mol)

isomer               relative enthalpy (kJ/mol)
C=C(C#CC)CO/C=C/COC  0.0
C=C(C#CC)CO/C=C\COC  3.7

### C6H7FO3 (±1.9 kJ/mol)

isomer                    relative enthalpy (kJ/mol)
CC(=O)C(=O)CCC(=O)F       0.0
O=C(O)C/C=C\C(=O)CF       51.6
O=C[C@@H](/C=C\F)CC(=O)O  63.2
COC(=O)CC(=O)/C=C/F       88.8